Calculated electron affinities of radicals (gas phase, 298.15 K, from a machine-learned potential, ±0.4 kcal/mol):

radical	anion	electron affinity (kcal/mol)
C=CC=C[CH]S(C)(=O)=O	C=CC=C[CH-]S(C)(=O)=O	48.8
C=CC=CC[S]	C=CC=CC[S-]	51.4
[CH2]S(=O)(=O)CC=CC=C	C=CC=CCS([CH2-])(=O)=O	54.2
C=CCB([O])O	C=CCB([O-])O	72.6